## Computed effects of one substituent (isolated molecules, 298.15 K, ±0.5 kcal/mol)

### Bond dissociation enthalpy

substituent	molecule	product	bond dissociation enthalpy (kcal/mol)
vinyl	C=Cc1cccc(C#CC)c1	C=Cc1[c]c(C#CC)ccc1 + [H]	113.3
4-cyanophenyl	CC#Cc1cccc(-c2ccc(C#N)cc2)c1	CC#Cc1[c]c(-c2ccc(C#N)cc2)ccc1 + [H]	113.7
H	propynylbenzene (CC#Cc1ccccc1)	CC#Cc1[c]cccc1 + [H]	113.7
acetamido	CC#Cc1cccc(NC(C)=O)c1	CC#Cc1[c]c(NC(C)=O)ccc1 + [H]	114.1
formyl	CC#Cc1cccc(C=O)c1	CC#Cc1[c]c(C=O)ccc1 + [H]	114.5

substituent	molecule	product	bond dissociation enthalpy (kcal/mol)
vinyl	C=CC(CN(C)C)N=O	C=C[CH]CN(C)C + [N]=O	25.3
4-aminophenyl	CN(C)CC(N=O)c1ccc(N)cc1	CN(C)C[CH]c1ccc(N)cc1 + [N]=O	27.7
amino	CN(C)CC(N)N=O	CN(C)C[CH]N + [N]=O	35.0
methoxy	COC(CN(C)C)N=O	CO[CH]CN(C)C + [N]=O	36.7
H	CN(C)CCN=O	[CH2]CN(C)C + [N]=O	39.4

### Proton affinity

substituent	molecule	product	proton affinity (kcal/mol)
ethynyl	C#CCOCC(C)=O	C#CC[OH+]CC(C)=O	199.2
4-pyridyl	CC(=O)COCc1ccncc1	CC(=O)C[OH+]Cc1ccncc1	200.3
methyl	CCOCC(C)=O	CC[OH+]CC(C)=O	202.1
propynyl	CC#CCOCC(C)=O	CC#CC[OH+]CC(C)=O	203.4
phenyl	CC(=O)COCc1ccccc1	CC(=O)C[OH+]Cc1ccccc1	206.2